**Bond dissociation enthalpies of CCc1cccnc1Cl (computed, isolated molecules, 298.15 K, machine-learned potential, ±0.5 kcal/mol)**

{"bond": "C-C", "radicals_formed": "methyl radical, [CH3] + [CH2]c1cccnc1Cl", "bond_dissociation_enthalpy_kcal_per_mol": 78.2}
{"bond": "C-C", "radicals_formed": "ethyl radical, [CH2]C + Clc1[c]cccn1", "bond_dissociation_enthalpy_kcal_per_mol": 104.8}
{"bond": "C-Cl", "radicals_formed": "CCc1[c]nccc1 + chlorine atom, [Cl]", "bond_dissociation_enthalpy_kcal_per_mol": 93.1}
{"bond": "C-H", "radicals_formed": "[CH2]Cc1cccnc1Cl + hydrogen atom, [H]", "bond_dissociation_enthalpy_kcal_per_mol": 102.1}
{"bond": "C-H", "radicals_formed": "C[CH]c1cccnc1Cl + hydrogen atom, [H]", "bond_dissociation_enthalpy_kcal_per_mol": 87.8}
{"bond": "C-H", "radicals_formed": "CCc1[c]ccnc1Cl + hydrogen atom, [H]", "bond_dissociation_enthalpy_kcal_per_mol": 112.3}
{"bond": "C-H", "radicals_formed": "CCc1c[c]cnc1Cl + hydrogen atom, [H]", "bond_dissociation_enthalpy_kcal_per_mol": 113.9}
{"bond": "C-H", "radicals_formed": "CCc1cc[c]nc1Cl + hydrogen atom, [H]", "bond_dissociation_enthalpy_kcal_per_mol": 108.5}